Computed bond lengths and angles (gas phase, atoms numbered as in the SMILES, hydrogens last)

C#CC/C=C/C=C/C(F)F:

bond: length (Å)
- C1#C2: 1.205
- C2-C3: 1.460
- C3-C4: 1.503
- C4=C5: 1.337
- C5-C6: 1.451
- C6=C7: 1.337
- C7-C8: 1.482
- C8-F9: 1.363
- C8-F10: 1.363

angle: value (degrees)
- C1-C2-C3: 179.4
- C2-C3-C4: 114.4
- C3-C4-C5: 125.4
- C4-C5-C6: 122.7
- C5-C6-C7: 123.8
- C6-C7-C8: 121.8
- C7-C8-F9: 110.5
- C7-C8-F10: 110.5
- F9-C8-F10: 106.1

C#CC/C=C/C=C\C(F)F:

bond: length (Å)
- C1#C2: 1.205
- C2-C3: 1.460
- C3-C4: 1.503
- C4=C5: 1.338
- C5-C6: 1.454
- C6=C7: 1.340
- C7-C8: 1.485
- C8-F9: 1.363
- C8-F10: 1.364

angle: value (degrees)
- C1-C2-C3: 179.3
- C2-C3-C4: 114.4
- C3-C4-C5: 125.3
- C4-C5-C6: 121.9
- C5-C6-C7: 126.9
- C6-C7-C8: 125.1
- C7-C8-F9: 109.8
- C7-C8-F10: 109.8
- F9-C8-F10: 106.2

C#CC/C=C\C=C/C(F)F:

bond: length (Å)
- C1#C2: 1.205
- C2-C3: 1.464
- C3-C4: 1.503
- C4=C5: 1.341
- C5-C6: 1.454
- C6=C7: 1.341
- C7-C8: 1.485
- C8-F9: 1.363
- C8-F10: 1.363

angle: value (degrees)
- C1-C2-C3: 178.7
- C2-C3-C4: 111.4
- C3-C4-C5: 126.8
- C4-C5-C6: 125.5
- C5-C6-C7: 126.4
- C6-C7-C8: 125.6
- C7-C8-F9: 109.6
- C7-C8-F10: 109.7
- F9-C8-F10: 106.3

C#CC/C=C\C=C\C(F)F:

bond: length (Å)
- C1#C2: 1.205
- C2-C3: 1.465
- C3-C4: 1.504
- C4=C5: 1.340
- C5-C6: 1.452
- C6=C7: 1.338
- C7-C8: 1.483
- C8-F9: 1.363
- C8-F10: 1.362

angle: value (degrees)
- C1-C2-C3: 178.9
- C2-C3-C4: 111.5
- C3-C4-C5: 126.4
- C4-C5-C6: 126.1
- C5-C6-C7: 123.1
- C6-C7-C8: 121.8
- C7-C8-F9: 110.4
- C7-C8-F10: 110.3
- F9-C8-F10: 106.2